Distorted molecules: computed positions (Å) and forces (kJ/mol/Å, ±0.9); atoms in the order of the SMILES, hydrogens last

CC#CCC(=O)CBr

Energy above the relaxed shape: 120.6 kJ/mol

{"atoms": ["C", "C", "C", "C", "C", "O", "C", "Br", "H", "H", "H", "H", "H", "H", "H"],
 "positions": [[-0.84, 0.453, 2.793], [-0.42, -0.19, 1.553], [-0.067, -0.732, 0.534], [0.341, -1.353, -0.722], [0.033, -0.519, -2.055], [-0.373, -0.911, -2.955], [0.431, 1.002, -1.825], [2.324, 1.218, -1.446], [-0.807, 1.537, 2.693], [-0.185, 0.17, 3.615], [-1.857, 0.166, 3.051], [-0.185, -2.289, -0.897], [1.412, -1.57, -0.694], [0.229, 1.495, -2.767], [-0.095, 1.469, -0.998]],
 "forces": [[0.4, 0.6, 1.3], [-0.5, 0.8, 1.4], [-3.2, 6.1, -38.9], [-33.7, -28.2, -80.0], [727.4, 706.1, 1623.6], [-643.2, -624.7, -1428.2], [-27.4, -45.6, -82.4], [-16.3, -14.5, -5.2], [0.2, -0.8, 0.6], [-0.9, 0.4, -0.7], [0.6, 0.1, 0.5], [1.7, -19.1, 22.5], [-5.7, 6.9, -11.6], [6.2, 31.5, 0.4], [-5.6, -19.8, -3.2]]}

Nc1ccc(CC(=O)/C=C\c2ccccc2)cc1

Energy above the relaxed shape: 218.2 kJ/mol

{"atoms": ["N", "C", "C", "C", "C", "C", "C", "O", "C", "C", "C", "C", "C", "C", "C", "C", "C", "C", "H", "H", "H", "H", "H", "H", "H", "H", "H", "H", "H", "H", "H", "H", "H"],
 "positions": [[-0.858, 0.478, -3.417], [-0.507, -0.356, -2.435], [-1.648, -0.97, -1.729], [-1.361, -1.727, -0.546], [-0.037, -1.874, -0.042], [0.232, -2.687, 1.181], [0.517, -1.645, 2.224], [1.653, -1.536, 2.726], [-0.737, -0.879, 2.753], [-0.959, 0.394, 2.331], [-0.249, 1.204, 1.441], [1.229, 1.38, 1.521], [2.025, 2.05, 0.627], [1.262, 2.793, -0.336], [-0.005, 2.647, -0.513], [-0.784, 1.899, 0.371], [0.992, -1.244, -0.833], [0.775, -0.469, -1.893], [-0.049, 0.605, -4.082], [-1.672, 0.194, -4.023], [-2.62, -0.915, -2.023], [-2.185, -2.287, -0.078], [1.094, -3.331, 1.147], [-0.679, -3.253, 1.492], [-1.381, -1.426, 3.388], [-1.873, 0.84, 2.612], [1.757, 0.827, 2.295], [3.078, 2.255, 0.785], [1.913, 3.385, -1.115], [-0.558, 3.175, -1.3], [-1.79, 1.818, 0.191], [1.969, -1.347, -0.438], [1.498, 0.018, -2.391]],
 "forces": [[62.2, 138.5, -471.1], [-331.9, -204.5, 360.4], [532.7, -85.3, 193.3], [30.1, 18.4, -86.7], [-74.2, 42.8, -289.4], [-60.1, 47.9, 48.2], [87.5, -24.9, 264.2], [-215.2, 24.2, -106.2], [260.6, 120.8, -184.8], [-131.7, -217.0, 144.8], [490.1, 195.2, -222.1], [-55.5, -182.3, 104.7], [-227.8, 156.7, -9.0], [752.9, 98.4, -171.5], [-491.1, 27.5, -67.4], [99.7, -56.1, 93.5], [-83.7, -189.4, 359.2], [-326.3, -42.1, -107.8], [-122.7, 19.4, 86.9], [112.8, 29.8, 127.2], [-235.4, 39.4, -113.5], [38.5, 44.9, -5.1], [20.4, -26.0, -30.4], [62.2, 32.8, -34.8], [-64.6, -30.4, 49.5], [-109.8, 26.3, 57.0], [-33.8, 9.9, 15.9], [-17.0, -39.8, -10.1], [-145.2, -85.2, 149.7], [42.9, -23.6, 19.9], [-231.3, -10.4, -43.3], [98.0, -2.5, 16.1], [266.3, 146.8, -137.5]]}

C=C[C@H](COC)O/C=C\[Si](C)(C)C

Energy above the relaxed shape: 31.9 kJ/mol

{"atoms": ["C", "C", "C", "C", "O", "C", "O", "C", "C", "Si", "C", "C", "C", "H", "H", "H", "H", "H", "H", "H", "H", "H", "H", "H", "H", "H", "H", "H", "H", "H", "H", "H", "H"],
 "positions": [[1.884, -3.066, 2.416], [0.798, -2.465, 1.893], [0.718, -1.0, 1.634], [-0.306, -0.3, 2.544], [-0.202, 1.069, 2.342], [-1.208, 1.772, 3.082], [0.34, -0.688, 0.338], [1.304, -0.945, -0.641], [1.198, -0.439, -1.865], [-0.19, 0.682, -2.375], [0.087, 1.172, -4.149], [-1.852, -0.185, -2.191], [-0.187, 2.207, -1.334], [1.916, -4.111, 2.579], [2.789, -2.5, 2.618], [-0.11, -3.043, 1.693], [1.703, -0.509, 1.855], [-0.143, -0.593, 3.588], [-1.303, -0.656, 2.236], [-2.226, 1.482, 2.7], [-1.154, 1.553, 4.145], [-1.044, 2.839, 2.92], [2.102, -1.567, -0.3], [1.994, -0.687, -2.544], [0.059, 0.281, -4.793], [1.048, 1.666, -4.282], [-0.736, 1.821, -4.476], [-2.692, 0.464, -2.479], [-2.034, -0.537, -1.165], [-1.89, -1.092, -2.824], [-1.07, 2.845, -1.532], [0.655, 2.756, -1.428], [-0.304, 1.919, -0.259]],
 "forces": [[-41.4, 111.8, -64.7], [23.4, -63.3, 48.6], [86.6, 96.0, 151.9], [-8.5, -95.3, -61.5], [-34.1, 79.8, 61.0], [-35.4, -25.3, -97.6], [22.0, -12.2, -194.3], [-88.2, 36.9, 78.7], [-26.9, 12.5, 11.5], [-42.4, -9.0, 0.2], [-38.3, -43.8, -26.9], [-9.3, -46.3, -10.1], [-326.2, -138.9, 148.7], [-4.9, -75.2, 22.6], [-15.3, -4.4, 0.0], [31.1, 15.1, -4.3], [-52.9, -46.7, -9.4], [8.1, 8.9, -0.8], [3.6, 1.7, 13.8], [77.4, 27.9, 35.1], [6.7, -10.0, 16.4], [-4.4, -24.9, -0.8], [46.6, -35.5, 16.6], [19.7, -13.9, -15.4], [9.4, 22.3, 9.0], [-6.8, 10.4, -6.6], [30.2, 3.2, 0.5], [23.2, -12.5, 2.8], [16.8, 24.6, -21.9], [-0.1, 41.7, 14.5], [40.3, -22.5, -17.3], [265.2, 176.6, -32.5], [24.9, 10.1, -67.9]]}

Cc1ccc(C[C@H](CN)CCl)cc1

Energy above the relaxed shape: 21.9 kJ/mol

{"atoms": ["C", "C", "C", "C", "C", "C", "C", "C", "N", "C", "Cl", "C", "C", "H", "H", "H", "H", "H", "H", "H", "H", "H", "H", "H", "H", "H", "H", "H", "H"],
 "positions": [[-1.066, 0.068, 4.508], [-0.914, 0.214, 3.02], [-1.648, -0.578, 2.14], [-1.529, -0.42, 0.763], [-0.672, 0.536, 0.223], [-0.5, 0.676, -1.263], [0.791, 0.032, -1.786], [0.954, 0.328, -3.279], [2.129, -0.297, -3.939], [0.872, -1.448, -1.46], [-0.392, -2.402, -2.307], [0.064, 1.329, 1.105], [-0.054, 1.172, 2.479], [-1.39, -0.937, 4.771], [-0.128, 0.27, 5.021], [-1.81, 0.767, 4.892], [-2.318, -1.33, 2.535], [-2.104, -1.052, 0.097], [-0.488, 1.733, -1.537], [-1.348, 0.222, -1.777], [1.638, 0.485, -1.253], [0.961, 1.413, -3.408], [0.076, -0.043, -3.81], [2.977, 0.02, -3.431], [2.082, -1.225, -3.991], [0.726, -1.626, -0.399], [1.823, -1.87, -1.768], [0.737, 2.082, 0.709], [0.527, 1.8, 3.143]],
 "forces": [[-2.8, 0.3, -1.9], [0.8, 2.4, 0.2], [0.4, -0.8, 2.4], [-2.6, -2.8, -4.2], [1.5, 1.6, 0.5], [1.8, -0.3, -0.9], [-0.2, 0.6, -1.3], [23.6, -83.5, -37.2], [53.2, 581.1, 115.6], [-0.2, 0.9, 0.5], [0.1, 0.2, 0.2], [2.3, 3.0, -1.8], [-0.9, -1.9, 1.5], [0.0, -0.2, 0.5], [1.4, 0.4, 0.8], [1.1, -0.8, 0.0], [-0.1, -0.1, 0.1], [1.1, 0.9, 1.5], [0.1, 0.7, 0.8], [-0.6, 0.0, -0.5], [0.0, -0.5, 1.1], [25.0, -10.9, -13.8], [-7.3, 4.9, 4.9], [-69.9, -67.0, -66.5], [-25.0, -427.4, -3.2], [-0.3, 0.1, -0.1], [-0.8, 0.5, 0.2], [-1.4, -1.4, 0.8], [-0.2, 0.0, -0.4]]}

CC[C@H](CN)CO

Energy above the relaxed shape: 38.6 kJ/mol

{"atoms": ["C", "C", "C", "C", "N", "C", "O", "H", "H", "H", "H", "H", "H", "H", "H", "H", "H", "H", "H", "H"],
 "positions": [[-1.934, -0.441, -1.09], [-0.494, 0.044, -1.171], [0.472, -0.551, -0.144], [-0.001, -0.31, 1.301], [-0.041, 1.086, 1.613], [1.904, -0.111, -0.398], [2.05, 1.263, -0.287], [-2.408, -0.111, -0.102], [-2.522, -0.06, -1.889], [-1.986, -1.567, -1.145], [-0.475, 1.104, -1.068], [-0.101, -0.19, -2.161], [0.463, -1.662, -0.318], [0.767, -0.818, 1.965], [-0.917, -0.861, 1.506], [-0.256, 1.185, 2.633], [-0.827, 1.493, 1.152], [2.538, -0.599, 0.379], [2.23, -0.42, -1.304], [1.569, 1.548, 0.484]],
 "forces": [[1.5, -106.6, 195.2], [8.6, -59.8, -15.5], [-75.3, -132.1, -33.2], [171.4, -200.5, 13.0], [-16.0, 69.8, 197.5], [-88.8, 13.8, 394.4], [63.9, 97.4, -87.9], [46.5, -51.8, -129.0], [-47.6, 40.3, -60.6], [2.3, 106.6, 16.5], [4.3, 90.0, -10.2], [3.8, 10.1, -7.8], [-3.4, 68.1, 31.2], [-68.6, 68.6, -56.0], [-31.4, 7.8, -15.3], [36.6, 4.6, -122.0], [-46.8, 43.1, -35.9], [-19.5, -2.1, -40.8], [92.1, -77.5, -286.4], [-33.8, 10.4, 52.7]]}

C=C/C(O)=C\C(=O)CC(F)(F)F

Energy above the relaxed shape: 86.6 kJ/mol

{"atoms": ["C", "C", "C", "O", "C", "C", "O", "C", "C", "F", "F", "F", "H", "H", "H", "H", "H", "H", "H"],
 "positions": [[-0.905, -1.233, -3.338], [-0.846, -0.606, -2.193], [0.347, -0.6, -1.357], [1.343, -1.396, -1.9], [0.605, -0.063, -0.119], [-0.381, 0.826, 0.528], [-1.532, 1.182, 0.127], [0.106, 1.395, 1.837], [0.151, 0.415, 2.954], [0.364, 0.997, 4.167], [-1.017, -0.196, 3.06], [1.047, -0.452, 2.762], [-1.783, -1.165, -3.932], [-0.046, -1.923, -3.739], [-1.633, 0.039, -1.762], [2.137, -1.41, -1.244], [1.507, -0.075, 0.359], [1.082, 1.938, 1.799], [-0.621, 2.172, 2.127]],
 "forces": [[177.4, -226.4, -188.8], [-12.5, 193.4, 234.8], [209.0, -163.6, 50.7], [156.1, 48.1, 174.6], [-419.1, 122.4, -200.9], [-182.4, 57.7, -84.6], [293.7, -115.7, 72.0], [-15.3, 241.4, 63.2], [-189.3, 216.0, 83.0], [18.9, 1.3, -58.8], [-80.6, -58.0, 10.7], [262.7, -260.1, -12.6], [-51.3, -2.7, -39.4], [-170.3, 156.2, 89.6], [28.3, -54.7, -60.7], [-209.5, 5.1, -171.6], [219.3, -51.8, 75.7], [-52.8, -72.2, -27.3], [17.8, -36.2, -9.5]]}